Conformers, computed (gas phase, atoms numbered as in the SMILES, hydrogens last, from a machine-learned potential, ±0.1 kcal/mol)

CSCNS(=O)(=O)CCO

conformer,shape,energy above the lowest (kcal/mol)
1,C1-S2-C3-N4 66°; S2-C3-N4-S5 -171°; C3-N4-S5-O6 -22°; N4-S5-C8-C9 70°; S5-C8-C9-O10 72°; hydrogen bond O10-H···O7 2.07 Å,0.00
2,C1-S2-C3-N4 -68°; S2-C3-N4-S5 173°; C3-N4-S5-O6 2°; N4-S5-C8-C9 66°; S5-C8-C9-O10 71°; hydrogen bond O10-H···O6 2.03 Å,0.31
3,C1-S2-C3-N4 -67°; S2-C3-N4-S5 171°; C3-N4-S5-O6 19°; N4-S5-C8-C9 168°; S5-C8-C9-O10 -75°; hydrogen bond O10-H···O6 2.08 Å,0.38
4,C1-S2-C3-N4 -67°; S2-C3-N4-S5 167°; C3-N4-S5-O6 142°; N4-S5-C8-C9 -171°; S5-C8-C9-O10 75°; hydrogen bond O10-H···O6 2.12 Å,0.87
5,C1-S2-C3-N4 67°; S2-C3-N4-S5 -146°; C3-N4-S5-O6 -141°; N4-S5-C8-C9 169°; S5-C8-C9-O10 -75°; hydrogen bond O10-H···O6 2.10 Å,0.92

CSCNS(=O)(=O)CF

conformer,shape,energy above the lowest (kcal/mol)
1,C1-S2-C3-N4 68°; S2-C3-N4-S5 -110°; C3-N4-S5-O6 148°; N4-S5-C8-F9 58°,0.00
2,C1-S2-C3-N4 69°; S2-C3-N4-S5 -161°; C3-N4-S5-O6 -148°; N4-S5-C8-F9 -58°,1.12
3,C1-S2-C3-N4 -66°; S2-C3-N4-S5 136°; C3-N4-S5-O6 22°; N4-S5-C8-F9 -57°,1.41
4,C1-S2-C3-N4 179°; S2-C3-N4-S5 88°; C3-N4-S5-O6 171°; N4-S5-C8-F9 -57°,1.64
5,C1-S2-C3-N4 67°; S2-C3-N4-S5 -103°; C3-N4-S5-O6 138°; N4-S5-C8-F9 179°,1.86